Reaction energies (computed, gas phase, 298.15 K, ±3 kJ/mol)

reaction	type	reaction enthalpy (kJ/mol)	ΔG (kJ/mol)
CC(C)C(F)(Cl)CCN + hydrogen chloride, Cl = CC(C)C(F)CCN + chlorine, ClCl	reverse of the chlorination of a saturated carbon	134.5	129.0
CC(C)C(F)C(Cl)CN + hydrogen chloride, Cl = CC(C)C(F)CCN + chlorine, ClCl	reverse of the chlorination of a saturated carbon	127.7	123.7
CC(C)C(F)Cc1ccccc1[N+](=O)[O-] + water, O = CC(C)C(F)Cc1ccccc1 + nitric acid, O[N+](=O)[O-]	reverse of the nitration of the aromatic ring with nitric acid	121.6	114.3
CC(C)C(F)Cc1ccc(Cl)cc1 + hydrogen chloride, Cl = CC(C)C(F)Cc1ccccc1 + chlorine, ClCl	reverse of the chlorination of the aromatic ring	123.4	119.6
CC(C)CC(F)c1ccc(C(F)(F)F)cc1[N+](=O)[O-] + water, O = CC(C)CC(F)c1ccc(C(F)(F)F)cc1 + nitric acid, O[N+](=O)[O-]	reverse of the nitration of the aromatic ring with nitric acid	109.8	101.2
CC(C)CC(F)c1ccc(C(F)(F)F)c(Cl)c1 + hydrogen chloride, Cl = CC(C)CC(F)c1ccc(C(F)(F)F)cc1 + chlorine, ClCl	reverse of the chlorination of the aromatic ring	109.1	105.4